**Computed conformers (gas phase, atoms numbered as in the SMILES, hydrogens last, from a machine-learned potential, ±0.1 kcal/mol)**

**COC(=O)OCN(C)C**

{"conformer": "1", "shape": "C1-O2-C3-O4 0°; O2-C3-O5-C6 -180°; C3-O5-C6-N7 -180°; O5-C6-N7-C8 -65°", "relative_energy_kcal_per_mol": 0.00}
{"conformer": "2", "shape": "C1-O2-C3-O4 0°; O2-C3-O5-C6 0°; C3-O5-C6-N7 -180°; O5-C6-N7-C8 -65°", "relative_energy_kcal_per_mol": 2.76}
{"conformer": "3", "shape": "C1-O2-C3-O4 -180°; O2-C3-O5-C6 180°; C3-O5-C6-N7 180°; O5-C6-N7-C8 65°", "relative_energy_kcal_per_mol": 3.19}
{"conformer": "4", "shape": "C1-O2-C3-O4 0°; O2-C3-O5-C6 178°; C3-O5-C6-N7 180°; O5-C6-N7-C8 -169°", "relative_energy_kcal_per_mol": 3.40}
{"conformer": "5", "shape": "C1-O2-C3-O4 -179°; O2-C3-O5-C6 -178°; C3-O5-C6-N7 143°; O5-C6-N7-C8 -67°", "relative_energy_kcal_per_mol": 3.56}

**CCC(CC)c1ccccc1**

{"conformer": "1", "shape": "C1-C2-C3-C4 -175°; C2-C3-C4-C5 175°; C2-C3-C6-C7 -118°", "relative_energy_kcal_per_mol": 0.00}
{"conformer": "2", "shape": "C1-C2-C3-C4 65°; C2-C3-C4-C5 -177°; C2-C3-C6-C7 -64°", "relative_energy_kcal_per_mol": 0.96}
{"conformer": "3", "shape": "C1-C2-C3-C4 170°; C2-C3-C4-C5 62°; C2-C3-C6-C7 142°", "relative_energy_kcal_per_mol": 1.56}
{"conformer": "4", "shape": "C1-C2-C3-C4 -60°; C2-C3-C4-C5 -59°; C2-C3-C6-C7 -146°", "relative_energy_kcal_per_mol": 1.96}
{"conformer": "5", "shape": "C1-C2-C3-C4 97°; C2-C3-C4-C5 -58°; C2-C3-C6-C7 128°", "relative_energy_kcal_per_mol": 3.45}

**c1ccc(CCC[C@H]2CCOC2)cc1**

{"conformer": "1", "shape": "C3-C4-C5-C6 -74°; C4-C5-C6-C7 -63°; C5-C6-C7-C8 -179°; C6-C7-C8-C9 -179°", "relative_energy_kcal_per_mol": 0.00}
{"conformer": "2", "shape": "C3-C4-C5-C6 -105°; C4-C5-C6-C7 63°; C5-C6-C7-C8 177°; C6-C7-C8-C9 67°", "relative_energy_kcal_per_mol": 0.00}
{"conformer": "3", "shape": "C3-C4-C5-C6 -106°; C4-C5-C6-C7 64°; C5-C6-C7-C8 -180°; C6-C7-C8-C9 -178°", "relative_energy_kcal_per_mol": 0.06}
{"conformer": "4", "shape": "C3-C4-C5-C6 -72°; C4-C5-C6-C7 -64°; C5-C6-C7-C8 179°; C6-C7-C8-C9 65°", "relative_energy_kcal_per_mol": 0.09}
{"conformer": "5", "shape": "C3-C4-C5-C6 -89°; C4-C5-C6-C7 180°; C5-C6-C7-C8 177°; C6-C7-C8-C9 65°", "relative_energy_kcal_per_mol": 0.16}

**CO/C(CC#N)=N\C[S@](C)=O**

{"conformer": "1", "shape": "C1-O2-C3-C4 39°; O2-C3-C4-C5 52°; C3-N7-C8-S9 82°; N7-C8-S9-C10 65°", "relative_energy_kcal_per_mol": 0.00}
{"conformer": "2", "shape": "C1-O2-C3-C4 41°; O2-C3-C4-C5 173°; C3-N7-C8-S9 82°; N7-C8-S9-C10 63°", "relative_energy_kcal_per_mol": 1.00}
{"conformer": "3", "shape": "C1-O2-C3-C4 43°; O2-C3-C4-C5 -83°; C3-N7-C8-S9 82°; N7-C8-S9-C10 62°", "relative_energy_kcal_per_mol": 1.45}
{"conformer": "4", "shape": "C1-O2-C3-C4 -41°; O2-C3-C4-C5 -51°; C3-N7-C8-S9 -88°; N7-C8-S9-C10 169°", "relative_energy_kcal_per_mol": 1.89}

**C#C[C@H]1[C@H]2C[C@@H](NN)[C@H]2C[C@@H]1NC(=O)c1ccc(N)nc1**

{"conformer": "1", "shape": "C5-C6-N7-N8 179°; C6-N7-N8-H29 -89°; C10-C11-N12-C13 77°; C11-N12-C13-O14 -8°; N12-C13-C15-C16 -164°", "relative_energy_kcal_per_mol": 0.00}
{"conformer": "2", "shape": "C5-C6-N7-N8 -75°; C6-N7-N8-H29 -32°; C10-C11-N12-C13 -62°; C11-N12-C13-O14 5°; N12-C13-C15-C16 -157°", "relative_energy_kcal_per_mol": 0.33}
{"conformer": "3", "shape": "C5-C6-N7-N8 -177°; C6-N7-N8-H29 82°; C10-C11-N12-C13 -62°; C11-N12-C13-O14 4°; N12-C13-C15-C16 -157°", "relative_energy_kcal_per_mol": 0.62}
{"conformer": "4", "shape": "C5-C6-N7-N8 -172°; C6-N7-N8-H29 -86°; C10-C11-N12-C13 117°; C11-N12-C13-O14 0°; N12-C13-C15-C16 -24°", "relative_energy_kcal_per_mol": 1.92}
{"conformer": "5", "shape": "C5-C6-N7-N8 -71°; C6-N7-N8-H29 160°; C10-C11-N12-C13 -62°; C11-N12-C13-O14 5°; N12-C13-C15-C16 -19°", "relative_energy_kcal_per_mol": 2.18}

**C#C[C@H]1[C@H]2C[C@@H](NN)[C@@H]2C[C@@H]1NC(=O)c1ccc(N)nc1**

{"conformer": "1", "shape": "C5-C6-N7-N8 173°; C6-N7-N8-H29 160°; C10-C11-N12-C13 -66°; C11-N12-C13-O14 -1°; N12-C13-C15-C16 162°", "relative_energy_kcal_per_mol": 0.00}
{"conformer": "2", "shape": "C5-C6-N7-N8 45°; C6-N7-N8-H29 -89°; C10-C11-N12-C13 -66°; C11-N12-C13-O14 0°; N12-C13-C15-C16 -162°", "relative_energy_kcal_per_mol": 0.60}
{"conformer": "3", "shape": "C5-C6-N7-N8 63°; C6-N7-N8-H29 89°; C10-C11-N12-C13 -65°; C11-N12-C13-O14 -2°; N12-C13-C15-C16 -167°", "relative_energy_kcal_per_mol": 0.81}
{"conformer": "4", "shape": "C5-C6-N7-N8 177°; C6-N7-N8-H29 85°; C10-C11-N12-C13 -65°; C11-N12-C13-O14 -1°; N12-C13-C15-C16 20°", "relative_energy_kcal_per_mol": 1.89}
{"conformer": "5", "shape": "C5-C6-N7-N8 -75°; C6-N7-N8-H29 -85°; C10-C11-N12-C13 -67°; C11-N12-C13-O14 2°; N12-C13-C15-C16 -19°", "relative_energy_kcal_per_mol": 2.05}